# Reaction enthalpies from bond strengths, computed (gas phase, 298.15 K, bond dissociation enthalpies in kcal/mol, ±0.6 kcal/mol)

CC(=O)OCC(CO)c1ccco1 + Br → OCBr + CC(=O)OCCc1ccco1: ΔH 6.3 kcal/mol
  broken: C-C in CC(=O)OCC(CO)c1ccco1 73.4, Br-H in Br 87.2
  formed: C-Br in OCBr 68.7, C-H in CC(=O)OCCc1ccco1 85.6